Calculated geometry (gas phase, Å, at the energy minimum)

C#C[C@]12CCCC[C@H]1C[C@H](C=C)N(/C=N/C1CC1)CC2, C18H26N2:

Rotational constants (GHz): 0.503, 0.250, 0.198

46
C18H26N2
C -2.4385 2.9715 -2.5123
C -1.4520 2.3810 -2.1451
C -0.2438 1.6741 -1.6974
C 0.9316 2.1388 -2.5866
C 2.2100 1.3392 -2.3584
C 1.9677 -0.1521 -2.5552
C 0.8319 -0.6413 -1.6643
C -0.4513 0.1497 -1.9165
C -1.6661 -0.4302 -1.1850
C -1.4453 -0.8693 0.2664
C -2.7568 -1.3184 0.8566
C -3.2807 -0.8726 1.9952
N -0.7969 0.1462 1.0741
C 0.1745 -0.2219 1.9566
N 0.5423 -1.4290 2.1486
C 1.5603 -1.6347 3.1226
C 2.5271 -2.7556 2.8707
C 1.4789 -2.8893 3.9432
C -0.9740 1.5546 0.7858
C 0.0261 2.0835 -0.2371
H -3.3052 3.4888 -2.8412
H 0.6254 2.0312 -3.6302
H 1.1032 3.2034 -2.4149
H 2.5944 1.5149 -1.3512
H 2.9783 1.6933 -3.0473
H 1.7073 -0.3373 -3.6018
H 2.8787 -0.7152 -2.3491
H 0.6344 -1.6991 -1.8548
H 1.1263 -0.5696 -0.6145
H -0.6730 0.0616 -2.9864
H -2.4960 0.2770 -1.2400
H -1.9963 -1.3218 -1.7235
H -0.7684 -1.7268 0.2738
H -3.2916 -2.0629 0.2757
H -4.2308 -1.2410 2.3532
H -2.7616 -0.1398 2.5979
H 0.6132 0.6233 2.4973
H 1.9533 -0.7494 3.6175
H 2.3756 -3.3115 1.9586
H 3.5543 -2.6205 3.1733
H 1.7937 -2.8451 4.9746
H 0.6375 -3.5316 3.7358
H -1.9989 1.7246 0.4548
H -0.8512 2.1066 1.7195
H 1.0202 1.7472 0.0620
H 0.0322 3.1757 -0.2013

C#C[C@]12CCCC[C@H]1C[C@H](C=C)N(/C=N\C1CC1)CC2, C18H26N2:

Rotational constants (GHz): 0.543, 0.253, 0.214

46
C18H26N2
C -0.0898 4.4464 0.6607
C -0.3934 3.3049 0.9080
C -0.7815 1.9208 1.2148
C -1.4820 1.9257 2.5920
C -1.7588 0.5267 3.1319
C -0.4787 -0.2964 3.2029
C 0.2063 -0.3460 1.8425
C 0.5057 1.0575 1.3186
C 1.3646 1.0599 0.0495
C 1.0185 0.0487 -1.0480
C 1.7902 0.3789 -2.2955
C 2.7256 -0.4085 -2.8215
N -0.4248 -0.0015 -1.3271
C -0.8972 -0.9311 -2.2505
N -0.6628 -2.1805 -2.3496
C 0.0797 -2.8680 -1.3482
C 0.0522 -4.3661 -1.4317
C 1.3092 -3.6230 -1.7853
C -1.1635 1.2516 -1.2511
C -1.7724 1.4589 0.1300
H 0.1768 5.4521 0.4494
H -2.4058 2.5021 2.5146
H -0.8350 2.4566 3.2951
H -2.4872 0.0122 2.5009
H -2.2116 0.6108 4.1208
H 0.2004 0.1571 3.9313
H -0.6956 -1.3060 3.5548
H 1.1440 -0.9040 1.9117
H -0.4291 -0.8773 1.1306
H 1.1070 1.5607 2.0848
H 2.3969 0.8424 0.3310
H 1.3795 2.0690 -0.3673
H 1.3304 -0.9391 -0.7161
H 1.5410 1.3220 -2.7739
H 2.9769 -1.3562 -2.3629
H 3.2584 -0.1315 -3.7198
H -1.5903 -0.5132 -2.9793
H 0.0887 -2.4427 -0.3513
H 0.0338 -4.9235 -0.5076
H -0.5250 -4.7768 -2.2452
H 1.5615 -3.5446 -2.8314
H 2.1452 -3.6732 -1.1031
H -1.9708 1.2054 -1.9828
H -0.5364 2.1048 -1.5246
H -2.2408 0.5207 0.4283
H -2.5601 2.2135 0.0691

C#C[C@]12CCCC[C@@H]1C[C@H](C=C)N(/C=N/C1CC1)CC2, C18H26N2:

Rotational constants (GHz): 0.457, 0.221, 0.180

46
C18H26N2
C -0.1701 2.7572 2.9950
C 0.2460 2.1886 2.0146
C 0.7673 1.4801 0.8359
C 2.1386 2.0784 0.4591
C 2.0660 3.5317 0.0201
C 1.1186 3.6733 -1.1627
C -0.2546 3.1131 -0.8204
C -0.2167 1.6539 -0.3562
C -1.6453 1.1895 -0.0459
C -1.9351 -0.2804 -0.3532
C -3.2967 -0.6709 0.1498
C -4.3263 -0.9594 -0.6432
N -0.9023 -1.1522 0.1829
C -0.4596 -2.2113 -0.5480
N 0.5057 -2.9632 -0.1808
C 0.8332 -4.0403 -1.0538
C 2.2812 -4.4255 -1.1539
C 1.3125 -5.3140 -0.4200
C -0.2422 -0.8353 1.4338
C 1.0066 0.0060 1.2130
H -0.5284 3.2631 3.8571
H 2.8134 1.9606 1.3087
H 2.5404 1.4728 -0.3591
H 3.0635 3.8877 -0.2409
H 1.7111 4.1464 0.8509
H 1.5283 3.1297 -2.0198
H 1.0301 4.7186 -1.4620
H -0.7072 3.7170 -0.0274
H -0.9165 3.1828 -1.6863
H 0.1870 1.0429 -1.1737
H -2.3505 1.7748 -0.6390
H -1.8841 1.4084 0.9973
H -1.9242 -0.4056 -1.4397
H -3.4104 -0.7105 1.2287
H -4.2260 -0.9278 -1.7210
H -5.2916 -1.2333 -0.2432
H -1.0083 -2.3606 -1.4828
H 0.2370 -4.1379 -1.9583
H 2.6556 -4.7572 -2.1103
H 2.9663 -3.8423 -0.5585
H 1.3596 -5.3129 0.6578
H 1.0286 -6.2499 -0.8767
H -0.9468 -0.3273 2.0938
H 0.0399 -1.7780 1.8990
H 1.5888 -0.4699 0.4210
H 1.6176 -0.0106 2.1183

C#C[C@]12CCCC[C@H]1CC[C@H]1OC[C@H](O)[C@H]12, C14H20O2:

Rotational constants (GHz): 0.816, 0.498, 0.413

36
C14H20O2
C -1.1681 0.0090 3.1006
C -0.7664 -0.0314 1.9630
C -0.2359 -0.0574 0.5906
C -1.0438 0.9568 -0.2542
C -2.5153 0.5641 -0.3601
C -2.6870 -0.8392 -0.9296
C -1.8904 -1.8517 -0.1122
C -0.4114 -1.4771 -0.0103
C 0.2983 -1.5823 -1.3606
C 1.7931 -1.3425 -1.2231
C 2.1069 -0.0379 -0.5299
O 1.8432 1.0709 -1.3865
C 1.8364 2.2293 -0.5545
C 1.5807 1.7600 0.8860
O 2.7860 1.9743 1.6137
C 1.2796 0.2679 0.7151
H -1.5367 0.0369 4.0961
H -0.9692 1.9460 0.1982
H -0.5991 1.0215 -1.2467
H -3.0367 1.2933 -0.9820
H -2.9698 0.6079 0.6326
H -2.3559 -0.8556 -1.9705
H -3.7422 -1.1160 -0.9339
H -1.9743 -2.8479 -0.5515
H -2.3124 -1.9079 0.8940
H 0.0760 -2.1795 0.6757
H 0.1202 -2.5780 -1.7726
H -0.1192 -0.8712 -2.0726
H 2.2877 -1.3560 -2.1948
H 2.2345 -2.1446 -0.6251
H 3.1655 -0.0194 -0.2426
H 1.0654 2.9024 -0.9244
H 2.8057 2.7303 -0.5863
H 0.7616 2.3002 1.3623
H 2.6295 1.7120 2.5233
H 1.6634 -0.2874 1.5727

C#C[C@]12CCCC[C@H]1CC[C@H]1OC[C@@H](O)[C@@H]12, C14H20O2:

Rotational constants (GHz): 0.702, 0.509, 0.453

36
C14H20O2
C 2.4209 -1.7715 1.4270
C 1.4808 -1.3159 0.8225
C 0.3201 -0.8006 0.0833
C -0.7563 -1.9054 0.0823
C -1.9312 -1.6021 -0.8371
C -1.4473 -1.3476 -2.2580
C -0.4472 -0.1994 -2.2864
C 0.7560 -0.4466 -1.3721
C 1.7354 0.7364 -1.4060
C 1.2204 1.9928 -0.6880
C 0.8746 1.5881 0.7189
O 0.2806 2.6096 1.5075
C -0.1888 1.9133 2.6626
C -0.6171 0.4973 2.2019
O -1.9955 0.2225 2.3921
C -0.1747 0.4923 0.7398
H 3.2490 -2.1730 1.9566
H -0.2802 -2.8331 -0.2462
H -1.0977 -2.0627 1.1060
H -2.4834 -0.7327 -0.4714
H -2.6267 -2.4421 -0.8144
H -0.9683 -2.2540 -2.6404
H -2.2880 -1.1294 -2.9178
H -0.0732 -0.0470 -3.3013
H -0.9572 0.7257 -2.0072
H 1.2806 -1.3259 -1.7600
H 2.6742 0.4303 -0.9387
H 1.9627 0.9716 -2.4473
H 1.9830 2.7714 -0.6967
H 0.3317 2.3956 -1.1778
H 1.7834 1.2305 1.2248
H 0.6145 1.8502 3.4023
H -1.0226 2.4668 3.0891
H -0.0956 -0.2676 2.7753
H -2.4974 0.8906 1.9185
H -1.0194 0.8717 0.1563

C#C[C@]12CCCC[C@H]1CCC2, C11H16:

Rotational constants (GHz): 1.323, 1.248, 0.893

27
C11H16
C 2.5972 -1.1598 -1.6224
C 1.6416 -0.9617 -0.9123
C 0.4867 -0.7157 -0.0493
C -0.8123 -0.8475 -0.8636
C -0.9788 0.2889 -1.8643
C -0.9809 1.6373 -1.1525
C 0.2981 1.8281 -0.3419
C 0.5642 0.6759 0.6205
C -0.4055 0.5614 1.8064
C -0.4294 -0.9351 2.1962
C 0.4654 -1.6510 1.1692
H 3.4398 -1.3389 -2.2425
H -1.6579 -0.8446 -0.1701
H -0.8132 -1.8157 -1.3666
H -1.9032 0.1545 -2.4277
H -0.1563 0.2569 -2.5835
H -1.0793 2.4476 -1.8761
H -1.8547 1.6967 -0.4980
H 1.1420 1.9020 -1.0330
H 0.2614 2.7675 0.2141
H 1.5782 0.7774 1.0165
H -1.4019 0.8971 1.5202
H -0.0836 1.1978 2.6294
H -0.0649 -1.0970 3.2087
H -1.4459 -1.3245 2.1620
H 1.4821 -1.7490 1.5511
H 0.1111 -2.6485 0.9094